Calculated electron affinities of radicals (isolated molecules, 298.15 K, ±0.018 eV)

radical: anion; electron affinity (eV)
[C]#CCCC=S: [C-]#CCCC=S; 3.251